**Geometry of CO[C@](C)(CB(O)O)[C@H]1CCC[C@@H]1CCC(N)=O, C12H24BNO4, calculated (isolated molecules, Å, at the energy minimum)**

Rotational constants (GHz): 0.678, 0.256, 0.214

42
CO[C@](C)(CB(O)O)[C@H]1CCC[C@@H]1CCC(N)=O
C -1.2093 -1.2731 -3.0144
C -2.0806 -1.2888 0.0670
H -0.8254 -1.8912 -3.8269
C -1.5491 -2.0306 1.2915
H -0.6741 2.0608 0.2109
H 2.8946 2.3850 -0.3731
H -2.4598 1.6898 -3.9740
H -0.9957 -0.2284 2.3207
H -1.0711 -2.9648 0.9865
C 0.2302 -0.5998 0.5602
H 0.9952 -1.3470 0.3200
H -2.3226 -2.2750 2.0186
O 1.0112 1.1788 3.8548
O 1.5118 0.8550 -0.6850
C 0.0807 1.9145 0.9823
H 0.1680 -1.5292 2.5575
H 2.7136 1.5762 1.5966
H -2.2286 -1.6011 -2.8033
C 2.0901 2.0856 -1.0513
H 0.6775 -1.0618 -2.0361
H -1.0546 0.3649 -0.9066
H -0.4083 1.7616 1.9399
H -2.6196 -1.9405 -0.6220
C -0.3179 -1.4251 -1.7840
O 2.4674 -0.6354 3.8683
H -3.2626 0.2602 -3.4241
H 1.3516 2.8877 -1.1020
H 3.0508 -1.1677 3.3285
C 0.9842 0.7353 0.6436
H -2.7767 -0.5131 0.3936
H 0.9609 0.9179 4.7772
C -1.1978 0.1582 -3.5112
H -0.2340 -2.4857 -1.5287
N -2.4145 0.7689 -3.5776
H 2.8334 -0.1331 1.2431
C -0.8311 -0.6488 -0.5737
O -0.1720 0.7371 -3.8116
C -0.4972 -1.0655 1.8289
H 2.5043 1.9375 -2.0447
H 0.6630 2.8310 1.0679
C 2.1574 0.6329 1.6340
B 1.8567 0.3665 3.1589